Calculated bond strengths (gas phase, 298.15 K, from a machine-learned potential, ±0.02 eV)

NCNC1CCCSC1:

| bond | radicals formed | bond dissociation enthalpy (eV) |
| --- | --- | --- |
| C-N | [CH2]N + [NH]C1CCCSC1 | 3.388 |
| C-N | [NH2] + [CH2]NC1CCCSC1 | 3.464 |
| C-N | [NH]CN + [CH]1CCCSC1 | 3.529 |
| C-H | N[CH]NC1CCCSC1 + [H] | 3.919 |
| C-H | NCN[C]1CCCSC1 + [H] | 4.041 |
| C-H | NCNC1CC[CH]SC1 + [H] | 4.055 |
| C-H | NCNC1[CH]SCCC1 + [H] | 4.070 |
| N-H | NC[N]C1CCCSC1 + [H] | 4.172 |
| C-H | NCNC1C[CH]CSC1 + [H] | 4.241 |
| N-H | [NH]CNC1CCCSC1 + [H] | 4.329 |
| C-H | NCNC1[CH]CCSC1 + [H] | 4.332 |

C=CS(=O)(=O)CCC(F)F:

| bond | radicals formed | bond dissociation enthalpy (eV) |
| --- | --- | --- |
| C-S | C=C[S](=O)=O + [CH2]CC(F)F | 3.097 |
| C-S | [CH]=C + O=[S](=O)CCC(F)F | 3.492 |
| C-C | [CH2]S(=O)(=O)C=C + [CH2]C(F)F | 4.094 |
| C-C | [CH2]CS(=O)(=O)C=C + F[CH]F | 4.106 |
| C-H | C=CS(=O)(=O)[CH]CC(F)F + [H] | 4.354 |
| C-H | C=CS(=O)(=O)C[CH]C(F)F + [H] | 4.368 |
| C-H | C=CS(=O)(=O)CC[C](F)F + [H] | 4.415 |
| C-H | [CH]=CS(=O)(=O)CCC(F)F + [H] | 4.832 |
| C-H | C=[C]S(=O)(=O)CCC(F)F + [H] | 4.838 |
| C-F | C=CS(=O)(=O)CC[CH]F + [F] | 5.259 |

COC(=O)CC(C)C(N)=O:

| bond | radicals formed | bond dissociation enthalpy (eV) |
| --- | --- | --- |
| C-C | [CH2]C(=O)OC + C[CH]C(N)=O | 3.517 |
| C-C | COC(=O)C[CH]C(N)=O + [CH3] | 3.706 |
| C-C | C[CH]CC(=O)OC + N[C]=O | 3.812 |
| C-O | [CH3] + CC(CC([O])=O)C(N)=O | 3.870 |
| C-H | COC(=O)[CH]C(C)C(N)=O + [H] | 4.044 |
| C-H | COC(=O)C[C](C)C(N)=O + [H] | 4.063 |
| C-C | CO[C]=O + [CH2]C(C)C(N)=O | 4.183 |
| C-H | [CH2]OC(=O)CC(C)C(N)=O + [H] | 4.324 |
| C-N | COC(=O)CC(C)[C]=O + [NH2] | 4.357 |
| C-O | C[O] + CC(C[C]=O)C(N)=O | 4.405 |
| C-H | [CH2]C(CC(=O)OC)C(N)=O + [H] | 4.439 |
| N-H | COC(=O)CC(C)C([NH])=O + [H] | 4.880 |